# Calculated geometry (gas phase, Å, at the energy minimum)

30
C11H15NO3
C -4.2220 1.0977 0.7884
C 1.0235 -0.8931 0.0174
H -4.4528 2.1292 1.0142
O 2.0475 -0.0165 0.0517
H -6.2724 0.4687 0.7842
H 3.5363 -1.3049 0.6684
H -2.1118 1.4651 0.7345
H 5.0411 2.1827 -1.3370
O -1.3183 -1.0818 0.1647
H 0.2876 -2.5901 -0.1608
H 5.3535 0.0773 -0.2345
H -0.2298 0.3169 1.2364
C 4.3676 0.5356 -0.1292
C 3.3577 -0.5886 -0.1320
H 4.3496 1.0591 0.8277
C 4.1678 1.5388 -1.2539
C -5.2424 0.1690 0.6609
H 3.3654 -1.1325 -1.0766
H -5.7111 -1.8915 0.2661
C -3.6061 -1.5455 0.2098
H -3.3435 -2.5688 -0.0165
C -2.8876 0.7228 0.6297
C -2.5865 -0.6033 0.3400
H 2.3331 1.8525 -0.7532
C -0.2665 -0.1543 0.2504
H -0.3710 0.6325 -0.5022
O 3.0666 2.4037 -1.0362
N 1.1922 -2.1282 -0.1768
C -4.9252 -1.1570 0.3695
H 4.0574 1.0045 -2.2050

Structure: N=C(COc1ccccc1)OCCCO

28
C9H16O2Si
H -0.5323 4.3338 -2.4692
H -1.2613 5.3584 -1.2054
Si -0.0431 -1.9504 0.4502
C -1.0971 -2.4818 1.8988
C 0.8279 -0.3472 0.8887
C -0.4538 4.6744 -1.4392
C 0.5689 1.4645 -0.0715
H 1.4788 -0.4824 1.7576
C 1.2376 -3.2605 0.0765
H -1.8483 -1.7262 2.1335
C 1.5666 0.3761 -0.3015
H 1.8623 -2.9695 -0.7697
H 0.5056 5.1758 -1.3288
H 1.5127 -0.1213 -1.2707
H -1.6350 -2.5932 -1.3297
H -1.6202 -3.4149 1.6840
O -1.2970 3.3434 0.3834
H 2.6007 0.6402 -0.0854
C -1.1271 -1.6700 -1.0458
C -0.5144 3.5009 -0.5106
H 1.8933 -3.4255 0.9327
C -0.0544 0.8937 0.9673
O 0.4675 2.6086 -0.8193
H -0.8765 1.1757 1.6017
H 0.7675 -4.2136 -0.1707
H -1.8889 -0.9170 -0.8408
H -0.4904 -2.6385 2.7919
H -0.5497 -1.3332 -1.9080

Structure: CC(=O)OC1=C[C@@H]([Si](C)(C)C)C1

33
C14H13N3OS2
H 2.6773 0.4229 2.7676
H -1.7189 1.1913 3.3972
C -0.9368 1.0595 2.6527
C 2.7262 -0.7628 -0.4175
C 2.3441 -0.0682 1.8631
C 3.1721 -0.1425 0.7431
H 4.1639 0.2870 0.7798
O 1.1879 -1.2192 -2.8898
H 0.5846 -0.4657 -2.8554
C 0.5441 1.7471 -1.4651
C -2.6378 0.3140 -1.2098
C 0.9720 -2.0080 -1.7362
H -0.2513 1.9057 2.6961
H -0.0839 -2.2693 -1.6229
C -0.8705 1.2476 0.1331
H 1.4578 2.0837 -1.9262
N -2.7435 0.3309 1.2118
H 1.5246 -2.9330 -1.9016
N 0.3643 1.8111 -0.1206
C -1.5479 0.9072 1.2997
S -4.8646 -0.6840 0.1166
C -3.2690 0.0639 0.0041
H -0.3453 -1.7275 0.6380
N -0.4739 1.2386 -2.1186
H -5.0853 -0.7491 -1.2004
H 3.3543 -0.7961 -1.2974
H 1.0958 1.9723 0.5503
H -3.0775 0.0429 -2.1576
C 1.0703 -0.6321 1.8184
C 0.6457 -1.2903 0.6601
S -0.0469 -0.4546 3.1828
C -1.3892 0.9219 -1.1274
C 1.4576 -1.3453 -0.4679

Structure: OCc1cccc(SCc2nc(S)cc3nc[nH]c23)c1